Effects of one substituent (calculated, gas phase, 298.15 K, machine-learned potential, ±0.02 eV)

**Bond dissociation enthalpy**

substituent	molecule	product	bond dissociation enthalpy (eV)
methoxycarbonyl	COC(=O)CN(C)C(=O)CC#N	COC(=O)C[N]C(=O)CC#N + [CH3]	3.924
aminomethyl	CN(CCN)C(=O)CC#N	[CH3] + N#CCC(=O)[N]CCN	3.890
acetyl	CC(=O)CN(C)C(=O)CC#N	CC(=O)C[N]C(=O)CC#N + [CH3]	3.973
phenyl	CN(Cc1ccccc1)C(=O)CC#N	[CH3] + N#CCC(=O)[N]Cc1ccccc1	3.950
methyl	CCN(C)C(=O)CC#N	CC[N]C(=O)CC#N + [CH3]	3.892
tert-butyl	CN(CC(C)(C)C)C(=O)CC#N	[CH3] + CC(C)(C)C[N]C(=O)CC#N	3.822
H	CN(C)C(=O)CC#N	[CH3] + C[N]C(=O)CC#N	3.882
hydroxymethyl	CN(CCO)C(=O)CC#N	[CH3] + N#CCC(=O)[N]CCO	3.897

substituent	molecule	product	bond dissociation enthalpy (eV)
benzyl	O=C=C(CCc1ccccc1)Cc1ccccc1	O=C=[C]Cc1ccccc1 + [CH2]Cc1ccccc1	4.012
fluoromethyl	O=C=C(CF)CCc1ccccc1	O=C=[C]CF + [CH2]Cc1ccccc1	4.025
H	O=C=CCCc1ccccc1	[CH]=C=O + [CH2]Cc1ccccc1	4.028
methylthio	CSC(=C=O)CCc1ccccc1	CS[C]=C=O + [CH2]Cc1ccccc1	3.409
4-fluorophenyl	O=C=C(CCc1ccccc1)c1ccc(F)cc1	O=C=[C]c1ccc(F)cc1 + [CH2]Cc1ccccc1	3.694
chloromethyl	O=C=C(CCl)CCc1ccccc1	O=C=[C]CCl + [CH2]Cc1ccccc1	4.038

**Imine formation with methylamine with CN**

substituent	molecule	product	reaction enthalpy (eV)
H	CC(CC=O)N(C)C	CN=CCC(C)N(C)C + O	-0.207
nitro	CN(C)C(CC=O)C[N+](=O)[O-]	CN=CCC(C[N+](=O)[O-])N(C)C + O	-0.221
4-pyridyl	CN(C)C(CC=O)Cc1ccncc1	CN=CCC(Cc1ccncc1)N(C)C + O	-0.215
cyano	CN(C)C(CC#N)CC=O	CN=CCC(CC#N)N(C)C + O	-0.269
acetamido	CC(=O)NCC(CC=O)N(C)C	CN=CCC(CNC(C)=O)N(C)C + O	-0.215
4-methylphenyl	Cc1ccc(CC(CC=O)N(C)C)cc1	CN=CCC(Cc1ccc(C)cc1)N(C)C + O	-0.203